## Computed conformers (gas phase, atoms numbered as in the SMILES, hydrogens last, ±0.1 kcal/mol)

### CC(C)c1cccc(C(=O)OCCO)c1

conformer	shape	ΔE (kcal/mol)
1	C1-C2-C4-C5 -118°; C7-C8-C9-O10 -179°; C8-C9-O11-C12 -176°; C9-O11-C12-C13 -73°; O11-C12-C13-O14 93°; hydrogen bond O14-H···O10 1.91 Å	0.00
2	C1-C2-C4-C5 -59°; C7-C8-C9-O10 -176°; C8-C9-O11-C12 -176°; C9-O11-C12-C13 -72°; O11-C12-C13-O14 95°; hydrogen bond O14-H···O10 1.92 Å	0.10
3	C1-C2-C4-C5 -140°; C7-C8-C9-O10 0°; C8-C9-O11-C12 -175°; C9-O11-C12-C13 -75°; O11-C12-C13-O14 92°; hydrogen bond O14-H···O10 1.91 Å	0.34
4	C1-C2-C4-C5 -121°; C7-C8-C9-O10 176°; C8-C9-O11-C12 -179°; C9-O11-C12-C13 176°; O11-C12-C13-O14 -63°	0.47
5	C1-C2-C4-C5 -118°; C7-C8-C9-O10 2°; C8-C9-O11-C12 -180°; C9-O11-C12-C13 -179°; O11-C12-C13-O14 64°	0.56

### COCP(C)C

conformer	shape	ΔE (kcal/mol)
1	C1-O2-C3-P4 180°; O2-C3-P4-C5 51°	0.00
2	C1-O2-C3-P4 -77°; O2-C3-P4-C5 -75°	1.36
3	C1-O2-C3-P4 -179°; O2-C3-P4-C5 -72°	1.44
4	C1-O2-C3-P4 -64°; O2-C3-P4-C5 -161°	2.74